# Bonds broken and formed, computed (isolated molecules, 298.15 K, bond dissociation enthalpies in kcal/mol, machine-learned potential, ±0.5 kcal/mol)

CC(C)CC=CCF + chlorine (ClCl) -> FCC=CCl + CC(C)CCl
Broken: C-C in CC(C)CC=CCF 102.1, Cl-Cl in chlorine (ClCl) 57.8
Formed: C-Cl in FCC=CCl 94.8, C-Cl in CC(C)CCl 85.5
ΔH = 159.9 - 180.3 = -20.4 kcal/mol

CC(C)CC=CCS(C)(=O)=O + water (O) -> CS(=O)(=O)CC=CCO + propane (CCC)
Broken: C-C in CC(C)CC=CCS(C)(=O)=O 73.6, O-H in water (O) 118.6
Formed: C-O in CS(=O)(=O)CC=CCO 80.0, C-H in propane (CCC) 98.4
ΔH = 192.2 - 178.4 = 13.8 kcal/mol